Computed geometry (isolated molecules, Å, at the energy minimum):

37
C15H17BrN2O2
N 0.52 -2.28 0.21
C -3.04 2.77 -1.49
C 1.53 -1.69 1.04
C -0.58 -1.59 -0.26
H 3.08 -0.58 3.16
C -1.79 3.08 -0.98
H -5.57 1.89 -2.06
C 2.71 -2.58 1.46
H 0.37 -3.27 0.25
H 2.89 -3.37 0.73
H 2.61 -0.85 -0.70
H 0.37 0.16 0.27
H -4.41 -0.88 -2.72
C 2.55 -0.73 0.38
H -6.13 -0.26 -3.00
C -3.49 1.45 -1.56
H 2.68 -3.01 2.46
H 4.30 1.37 1.17
C -1.38 0.74 -0.60
H 0.03 2.30 -0.16
N -0.48 -0.23 -0.11
Br -4.11 4.21 -2.10
H 4.61 -1.58 0.74
C -5.13 -0.08 -2.63
H 4.79 -0.35 2.80
H -2.97 -0.58 -1.11
H 1.10 -1.18 1.91
H -1.46 4.11 -0.95
C 3.44 0.95 1.69
O 2.42 0.64 0.72
O -1.52 -2.17 -0.77
C 3.66 -1.38 1.22
C 3.79 -0.37 2.36
C -4.82 1.11 -2.10
H 3.04 1.70 2.37
C -0.95 2.07 -0.55
C -2.64 0.44 -1.09
SMILES: C=Cc1cc(NC(=O)N[C@H]2C[C@@H]3CCO[C@@H]32)ccc1Br

40
C19H19OP
C -1.14 0.17 -1.04
C 0.91 -2.49 -0.94
C -3.44 -0.82 -1.29
C 0.10 1.51 2.76
C 1.60 -3.54 -1.49
H 0.97 1.13 3.30
C 1.59 0.92 0.46
O -0.45 -0.26 0.15
H 4.75 -0.02 -0.40
H -0.40 2.26 3.38
H 3.54 1.84 0.62
P 0.58 2.28 1.16
C -3.15 1.13 0.09
H -3.01 -1.58 -1.94
C -4.80 -0.83 -1.01
C 1.88 3.42 1.76
H -6.40 0.14 0.05
H -2.51 1.89 0.51
H -5.44 -1.59 -1.44
H -4.93 1.88 1.02
C 3.00 0.97 0.29
C 3.00 -3.47 -1.67
H -0.59 0.69 2.57
H 4.76 -2.29 -1.40
C 0.92 -0.20 0.01
C -5.34 0.15 -0.17
C -2.61 0.16 -0.75
C 3.68 -2.34 -1.28
H -0.80 1.17 -1.29
C 1.59 -1.31 -0.55
H 1.39 4.21 2.33
C 3.00 -1.24 -0.71
H 3.53 -4.30 -2.10
H 2.40 3.88 0.92
H -0.90 -0.51 -1.86
H -0.16 -2.55 -0.79
H 1.07 -4.44 -1.79
C 3.68 -0.08 -0.28
H 2.62 2.93 2.41
C -4.51 1.12 0.38
SMILES: CP(C)c1ccc2ccccc2c1OCc1ccccc1

32
C10H19NOS
H 0.34 1.95 -0.64
H 1.30 -3.65 -0.87
H -3.26 1.92 0.36
C 0.53 -0.51 0.30
C 0.88 -2.66 -1.03
C -0.07 1.77 3.11
O 0.31 1.31 1.82
C 1.22 -0.40 -2.07
H 2.24 -2.22 -2.65
C 0.47 -2.04 0.32
C 0.10 -0.03 -1.09
H 1.56 -0.19 0.46
H 1.12 -2.41 1.11
H 1.96 0.40 -2.05
H 0.24 1.05 3.87
S -2.06 0.13 1.25
H 2.74 -1.60 -1.09
H -0.00 -2.79 -1.66
H 0.45 2.71 3.27
H -0.55 -2.35 0.57
C -0.24 0.06 1.49
C -1.65 1.71 -1.06
H 0.80 -0.40 -3.08
C 1.87 -1.75 -1.74
H -0.13 -0.63 2.34
H -2.23 1.02 -1.67
H -0.80 -0.59 -1.36
H -1.81 2.71 -1.47
C -2.19 1.70 0.36
N -0.25 1.38 -1.24
H -1.70 2.47 0.96
H -1.15 1.91 3.17
SMILES: CO[C@H]1SCCN[C@H]2CCCC[C@H]12

32
C10H19NOS
H -1.31 0.64 -1.42
H 0.68 -1.37 3.78
H -0.19 -2.83 -2.42
H 0.94 -1.01 -3.64
H -0.55 2.92 -2.77
C 0.01 -1.68 1.75
O -0.61 2.45 -0.75
H 0.34 -2.72 1.69
H 1.89 -1.04 2.55
H -1.24 4.14 -1.66
H -0.81 -2.68 -0.29
C 0.48 0.56 2.82
C 0.58 1.19 1.43
C 0.15 -1.03 0.38
C 0.30 -0.79 -2.78
S 0.97 0.71 -2.03
H 1.29 -2.29 -1.61
N -0.55 -1.78 -0.66
H -1.05 -1.69 2.03
H 1.23 -1.00 0.14
H 1.61 1.15 1.07
H -2.17 2.68 -2.08
H 1.14 1.08 3.52
H -0.70 -0.57 -3.16
C -1.17 3.08 -1.89
H 0.28 2.23 1.47
C 0.83 -0.93 2.79
C 0.26 -2.01 -1.86
H -1.34 0.42 0.87
C -0.44 1.07 -0.91
C -0.32 0.43 0.46
H -0.54 0.68 3.20
SMILES: CO[C@H]1SCCN[C@@H]2CCCC[C@H]21

19
C5H12OS
H 3.16 -0.59 -0.29
C -0.18 0.16 -0.61
H -2.50 0.48 -1.62
C 1.03 -0.61 1.45
C 1.01 -0.62 -0.07
C -2.53 0.22 -0.55
H -3.11 1.25 1.49
H -3.37 -0.44 -0.37
H 1.11 0.42 1.81
H -0.17 0.17 -1.70
H 0.90 -1.66 -0.41
H 2.41 1.00 -0.33
H 2.30 -0.07 -1.74
H 1.88 -1.17 1.83
H 0.12 -1.04 1.86
H -0.14 1.19 -0.25
C 2.29 -0.04 -0.65
O -1.38 -0.46 -0.16
S -2.83 1.80 0.30
SMILES: CC(C)COCS